## Isomers of C19H19N3 (computed, gas phase, 298.15 K, ±0.014 eV)

isomer: relative enthalpy (eV)
- C(=N\c1cc2ccccc2c2cncnc12)/C1CCCCC1: 0.000
- C(=N/c1cc2ccccc2c2cncnc12)/C1CCCCC1: 0.031